# Proton affinities, computed (gas phase, 298.15 K, ±2 kJ/mol)

## NCCS(=O)(=O)c1cc(Br)c[nH]1

ion formed: atom; proton affinity (kJ/mol)
[NH3+]CCS(=O)(=O)c1cc(Br)c[nH]1: N; 923.3

## NCCSC1CC1

[NH3+]CCSC1CC1: N; 933.0

## NCCSc1nn[nH]n1

[NH3+]CCSc1nn[nH]n1: N; 947.8
NCCSc1n[nH][nH+]n1: N; 805.8

## NCCc1ccc2c(CCc3nnn[nH]3)cc3ccccc3c2c1

[NH3+]CCc1ccc2c(CCc3nnn[nH]3)cc3ccccc3c2c1: N; 1007.4
NCCc1ccc2c(CCc3[nH]nn[nH+]3)cc3ccccc3c2c1: N; 919.0
NCCc1ccc2c(CCc3n[nH+]n[nH]3)cc3ccccc3c2c1: N; 913.5
NCCc1ccc2c(CCc3nn[nH+][nH]3)cc3ccccc3c2c1: N; 851.0

## NCCc1cccnn1

NCCc1cccn[nH+]1: N; 985.5
[NH3+]CCc1cccnn1: N; 975.2
NCCc1ccc[nH+]n1: N; 950.1

## NCCc1cncs1

NCCc1c[nH+]cs1: N; 937.0
[NH3+]CCc1cncs1: N; 911.2

## NCCc1n[nH]cc1Nc1nc[nH]n1

[NH3+]CCc1n[nH]cc1Nc1nc[nH]n1: N; 1001.8
NCCc1n[nH]cc1Nc1n[nH]c[nH+]1: N; 989.0
NCCc1n[nH]cc1Nc1nc[nH][nH+]1: N; 977.8
NCCc1[nH+][nH]cc1Nc1nc[nH]n1: N; 971.6

## NCCc1nnns1

[NH3+]CCc1nnns1: N; 922.1
NCCc1[nH+]nns1: N; 901.3
NCCc1n[nH+]ns1: N; 893.8
NCCc1nn[nH+]s1: N; 874.6